Distorted molecules: calculated positions (bohr) and forces (hartree/bohr, ±0.00018); atoms in the order of the SMILES, hydrogens last

## C=C[C@H](S/C=C/CCO)C1CC1

Energy above the relaxed shape: 0.0166 hartree

C1: at (-2.621, 3.428, 1.708); force (0.0000, -0.0005, 0.0002)
C2: at (-3.019, 1.276, 0.458); force (0.0003, 0.0007, 0.0006)
C3: at (-2.374, -1.264, 1.501); force (0.0002, -0.0004, 0.0001)
S4: at (0.041, -2.771, -0.469); force (-0.0001, 0.0001, 0.0001)
C5: at (2.579, -0.718, 0.064); force (0.0005, 0.0002, 0.0002)
C6: at (4.856, -0.972, -0.999); force (-0.0005, 0.0000, 0.0004)
C7: at (6.969, 0.866, -0.582); force (-0.0005, -0.0002, -0.0005)
C8: at (7.308, 2.585, -2.870); force (0.0022, 0.0025, 0.0003)
O9: at (5.152, 4.111, -3.295); force (0.1389, 0.1006, 0.0000)
C10: at (-4.550, -3.110, 1.642); force (0.0008, -0.0002, 0.0004)
C11: at (-6.498, -3.263, -0.415); force (-0.0002, -0.0003, -0.0005)
C12: at (-7.192, -2.198, 2.126); force (-0.0005, 0.0000, 0.0006)
H13: at (-3.065, 5.239, 0.878); force (0.0000, 0.0000, -0.0001)
H14: at (-1.840, 3.423, 3.600); force (-0.0002, 0.0001, -0.0004)
H15: at (-3.775, 1.325, -1.444); force (-0.0001, -0.0001, -0.0002)
H16: at (-1.566, -1.041, 3.387); force (-0.0002, 0.0000, -0.0002)
H17: at (2.205, 0.829, 1.357); force (0.0000, -0.0002, -0.0002)
H18: at (5.195, -2.512, -2.312); force (0.0000, -0.0001, -0.0002)
H19: at (8.738, -0.143, -0.242); force (-0.0001, 0.0003, -0.0001)
H20: at (6.574, 2.034, 1.069); force (0.0000, 0.0001, 0.0002)
H21: at (8.873, 3.882, -2.560); force (0.0002, -0.0006, -0.0002)
H22: at (7.740, 1.449, -4.544); force (-0.0002, 0.0001, -0.0001)
H23: at (3.879, 3.145, -3.285); force (-0.1404, -0.1029, 0.0002)
H24: at (-4.036, -4.889, 2.509); force (-0.0001, 0.0003, -0.0002)
H25: at (-6.352, -1.961, -1.978); force (0.0000, 0.0000, 0.0000)
H26: at (-7.198, -5.113, -0.910); force (0.0000, 0.0002, 0.0000)
H27: at (-8.371, -3.320, 3.355); force (0.0001, 0.0001, -0.0002)
H28: at (-7.475, -0.182, 2.253); force (0.0000, 0.0001, -0.0001)

## CN(CCCO)C(=O)CP(C)C

Energy above the relaxed shape: 0.2188 hartree

C1: at (-0.517, 0.252, 3.720); force (-0.0503, -0.0401, 0.1043)
N2: at (-0.481, -0.935, 1.504); force (-0.0503, -0.1032, -0.0741)
C3: at (-1.881, -3.559, 1.704); force (0.2290, -0.0078, -0.0659)
C4: at (0.173, -5.750, 2.821); force (0.0069, 0.0822, -0.0686)
C5: at (1.876, -6.700, 0.626); force (0.0154, -0.0207, 0.0842)
O6: at (3.614, -5.092, -0.245); force (0.0252, 0.0680, -0.0411)
C7: at (0.194, -0.118, -0.867); force (0.0478, 0.0999, 0.1426)
O8: at (0.606, -1.406, -2.581); force (-0.0035, -0.0664, -0.0992)
C9: at (1.409, 2.731, -0.612); force (-0.0420, -0.0287, -0.0801)
P10: at (-1.517, 4.841, -1.157); force (0.0748, 0.0330, 0.1678)
C11: at (-2.644, 3.925, -3.802); force (-0.0251, -0.1050, -0.1635)
C12: at (0.296, 7.767, -1.699); force (0.0611, -0.1293, -0.0793)
H13: at (0.061, 1.997, 3.626); force (0.0527, 0.0904, 0.0018)
H14: at (0.233, -0.953, 5.332); force (0.0089, 0.0178, -0.0214)
H15: at (-2.391, 0.684, 4.554); force (-0.0093, -0.0101, -0.0125)
H16: at (-1.946, -4.160, -0.139); force (-0.0289, -0.0109, -0.0422)
H17: at (-3.218, -3.379, 2.799); force (-0.1459, 0.0186, 0.1007)
H18: at (1.443, -4.800, 4.110); force (-0.0045, -0.0085, 0.0146)
H19: at (-0.864, -7.290, 3.307); force (-0.0293, -0.0417, 0.0332)
H20: at (0.904, -7.495, -0.815); force (-0.0421, -0.0281, -0.0454)
H21: at (3.017, -8.224, 1.545); force (-0.0105, 0.0033, -0.0078)
H22: at (2.819, -3.835, -1.430); force (0.0126, -0.0235, 0.0222)
H23: at (2.513, 2.833, -2.542); force (-0.0099, 0.0025, 0.0441)
H24: at (2.442, 2.912, 1.141); force (0.0027, 0.0065, -0.0050)
H25: at (-3.940, 5.267, -4.501); force (-0.0299, 0.0105, -0.0017)
H26: at (-1.314, 3.912, -5.488); force (-0.0017, -0.0027, 0.0176)
H27: at (-3.477, 1.725, -3.963); force (0.0160, 0.0643, 0.0130)
H28: at (1.523, 8.161, -0.310); force (0.0335, 0.0190, 0.0583)
H29: at (1.721, 7.231, -3.450); force (-0.0342, 0.0159, 0.0357)
H30: at (-0.845, 9.046, -2.291); force (-0.0691, 0.0949, -0.0323)